**Calculated geometry and vibrations (isolated molecules, Å, at the energy minimum)**

COC(=O)[C@H](COc1ccccc1)C(=O)O, C11H12O5

28
COC(=O)[C@H](COc1ccccc1)C(=O)O
C -1.319 -0.887 4.821
O -1.598 -0.409 3.497
C -0.673 -0.724 2.587
O 0.311 -1.376 2.814
C -1.040 -0.165 1.228
C 0.113 -0.349 0.263
O -0.354 0.121 -0.988
C 0.528 0.089 -2.029
C 1.834 -0.378 -1.931
C 2.648 -0.363 -3.064
C 2.171 0.106 -4.278
C 0.858 0.569 -4.362
C 0.038 0.563 -3.246
C -1.371 1.308 1.357
O -0.569 2.148 1.663
O -2.658 1.570 1.089
H -1.257 -1.971 4.822
H -0.380 -0.471 5.176
H -2.147 -0.547 5.431
H -1.921 -0.694 0.865
H 0.391 -1.401 0.210
H 0.972 0.233 0.602
H 2.229 -0.746 -0.997
H 3.663 -0.723 -2.984
H 2.810 0.115 -5.149
H 0.473 0.938 -5.302
H -0.981 0.918 -3.292
H -2.772 2.523 1.195

Frequencies (harmonic, cm-1): 27, 35, 43, 50, 66, 103, 108, 150, 177, 204, 241, 242, 273, 310, 402, 419, 445, 498, 515, 582, 595, 621, 625, 684, 702, 734, 765, 809, 828, 834, 879, 902, 949, 978, 997, 1015, 1043, 1045, 1068, 1097, 1110, 1147, 1170, 1171, 1186, 1196, 1218, 1241, 1265, 1282, 1315, 1327, 1343, 1360, 1424, 1427, 1480, 1493, 1498, 1507, 1515, 1536, 1639, 1654, 1799, 1823, 3046, 3070, 3093, 3108, 3155, 3185, 3188, 3192, 3205, 3212, 3220, 3764
Zero-point energy: 578.0 kJ/mol
Entropy at 298.15 K (vibrations below 60 cm^-1 counted as 60): 529.3 J/(mol K)
Rotational constants (GHz): 1.228, 0.244, 0.216

COC(=O)[C@H](Cc1ccc(C#N)cc1)C(=O)O, C12H11NO4

28
COC(=O)[C@H](Cc1ccc(C#N)cc1)C(=O)O
C 2.516 2.128 0.166
O 1.124 1.969 -0.147
C 0.877 1.100 -1.127
O 1.722 0.471 -1.711
C -0.608 0.969 -1.408
C -1.040 -0.496 -1.335
C -0.815 -1.065 0.039
C 0.370 -1.736 0.344
C 0.601 -2.223 1.623
C -0.361 -2.040 2.617
C -0.127 -2.536 3.942
N 0.063 -2.933 5.013
C -1.553 -1.373 2.324
C -1.770 -0.892 1.042
C -0.914 1.550 -2.774
O -1.568 1.012 -3.625
O -0.377 2.775 -2.915
H 2.937 1.178 0.484
H 2.550 2.854 0.969
H 3.054 2.488 -0.706
H -1.146 1.571 -0.674
H -0.475 -1.058 -2.077
H -2.092 -0.556 -1.609
H 1.116 -1.873 -0.426
H 1.518 -2.744 1.857
H -2.296 -1.240 3.097
H -2.696 -0.379 0.816
H -0.610 3.080 -3.802

Frequencies (harmonic, cm-1): 20, 33, 40, 49, 59, 104, 125, 146, 157, 174, 196, 228, 271, 308, 358, 390, 409, 415, 467, 514, 532, 548, 574, 626, 655, 662, 720, 728, 751, 792, 838, 851, 857, 875, 960, 980, 993, 1001, 1030, 1042, 1094, 1129, 1165, 1184, 1188, 1200, 1218, 1220, 1238, 1247, 1286, 1318, 1345, 1362, 1383, 1393, 1445, 1479, 1490, 1497, 1505, 1548, 1612, 1661, 1792, 1826, 2281, 3068, 3074, 3080, 3131, 3153, 3178, 3187, 3190, 3208, 3209, 3769
Zero-point energy: 561.2 kJ/mol
Entropy at 298.15 K (vibrations below 60 cm^-1 counted as 60): 543.1 J/(mol K)
Rotational constants (GHz): 0.924, 0.253, 0.221

COC(=O)[C@H](Cc1ccc(Cl)cc1)C(=O)O, C11H11ClO4

27
COC(=O)[C@H](Cc1ccc(Cl)cc1)C(=O)O
C -3.133 0.471 1.415
O -2.013 -0.430 1.462
C -1.604 -0.875 0.279
O -2.145 -0.565 -0.761
C -0.407 -1.787 0.421
C 0.769 -1.034 1.087
C 1.197 0.168 0.291
C 2.055 0.029 -0.802
C 2.417 1.129 -1.570
C 1.915 2.381 -1.239
Cl 2.362 3.756 -2.191
C 1.066 2.549 -0.155
C 0.712 1.438 0.603
C 0.089 -2.464 -0.862
O 1.009 -3.236 -0.801
O -0.505 -2.169 -2.011
H -3.992 -0.024 0.971
H -2.877 1.348 0.828
H -3.330 0.737 2.446
H -0.699 -2.597 1.092
H 1.586 -1.748 1.176
H 0.462 -0.734 2.087
H 2.444 -0.948 -1.056
H 3.080 1.020 -2.415
H 0.695 3.532 0.091
H 0.057 1.564 1.456
H -1.211 -1.512 -1.841

Frequencies (harmonic, cm-1): 22, 33, 48, 69, 85, 111, 151, 164, 178, 204, 278, 296, 355, 363, 384, 397, 417, 420, 441, 538, 629, 643, 647, 690, 716, 735, 799, 815, 841, 843, 854, 884, 930, 968, 987, 992, 1027, 1037, 1057, 1120, 1125, 1185, 1200, 1208, 1210, 1220, 1236, 1251, 1284, 1312, 1339, 1366, 1400, 1442, 1467, 1484, 1495, 1498, 1507, 1532, 1620, 1647, 1754, 1828, 3069, 3071, 3080, 3134, 3158, 3174, 3186, 3190, 3213, 3214, 3477
Zero-point energy: 542.8 kJ/mol
Entropy at 298.15 K (vibrations below 60 cm^-1 counted as 60): 520.6 J/(mol K)
Rotational constants (GHz): 0.696, 0.304, 0.251

COC(=O)CC(C(=O)O)C(=O)O, C6H8O6

20
COC(=O)CC(C(=O)O)C(=O)O
C -2.096 -2.432 0.860
O -1.731 -1.075 1.150
C -0.746 -0.592 0.393
O -0.192 -1.215 -0.480
C -0.412 0.833 0.746
C 0.848 1.264 0.012
C 2.065 0.503 0.569
O 2.075 0.150 1.717
O 3.104 0.326 -0.235
C 0.711 1.226 -1.493
O 1.619 1.049 -2.272
O -0.529 1.502 -1.902
H -2.477 -2.508 -0.155
H -2.865 -2.683 1.580
H -1.234 -3.083 0.971
H -0.252 0.902 1.818
H -1.259 1.464 0.484
H 1.040 2.316 0.248
H 2.847 0.576 -1.144
H -0.514 1.476 -2.867

Frequencies (harmonic, cm-1): 39, 51, 76, 105, 111, 149, 167, 235, 291, 329, 364, 403, 415, 462, 574, 592, 622, 647, 697, 707, 781, 814, 864, 881, 946, 1028, 1044, 1081, 1186, 1194, 1220, 1228, 1242, 1267, 1301, 1314, 1400, 1422, 1456, 1467, 1485, 1498, 1508, 1779, 1787, 1838, 3036, 3070, 3098, 3152, 3154, 3187, 3504, 3763
Zero-point energy: 394.9 kJ/mol
Entropy at 298.15 K (vibrations below 60 cm^-1 counted as 60): 455.8 J/(mol K)
Rotational constants (GHz): 1.341, 0.730, 0.574

COC(=O)C[C@H](C(=O)O)S(C)(=O)=O, C6H10O6S

23
COC(=O)C[C@H](C(=O)O)S(C)(=O)=O
C -2.124 -3.326 1.121
O -2.002 -2.136 0.330
C -0.793 -1.571 0.361
O 0.138 -1.998 0.997
C -0.743 -0.349 -0.517
C 0.540 0.425 -0.268
C 0.677 1.009 1.121
O 1.712 1.434 1.564
O -0.480 1.027 1.792
S 0.624 1.764 -1.477
C 2.280 2.353 -1.367
O 0.446 1.160 -2.764
O -0.266 2.797 -1.036
H -1.448 -4.093 0.752
H -1.889 -3.112 2.160
H -3.156 -3.638 1.014
H -0.779 -0.671 -1.558
H -1.621 0.267 -0.335
H 1.413 -0.203 -0.443
H -0.296 1.437 2.647
H 2.480 2.686 -0.354
H 2.330 3.179 -2.073
H 2.956 1.557 -1.665

Frequencies (harmonic, cm-1): 36, 47, 56, 81, 105, 148, 155, 168, 189, 201, 243, 269, 299, 310, 362, 385, 486, 493, 550, 586, 592, 632, 679, 721, 782, 841, 845, 925, 980, 989, 1005, 1033, 1118, 1180, 1185, 1187, 1192, 1220, 1234, 1268, 1332, 1358, 1380, 1399, 1409, 1456, 1465, 1473, 1483, 1498, 1508, 1792, 1810, 3066, 3069, 3081, 3108, 3140, 3153, 3170, 3186, 3192, 3767
Zero-point energy: 455.0 kJ/mol
Entropy at 298.15 K (vibrations below 60 cm^-1 counted as 60): 502.5 J/(mol K)
Rotational constants (GHz): 1.257, 0.447, 0.385

COC(=O)C[C@H](C(=O)O)c1ccc([N+](=O)[O-])cc1, C11H11NO6

29
COC(=O)C[C@H](C(=O)O)c1ccc([N+](=O)[O-])cc1
C -2.129 1.823 4.310
O -1.659 1.830 2.955
C -1.205 0.650 2.520
O -1.186 -0.353 3.188
C -0.739 0.737 1.091
C -0.113 -0.574 0.636
C 1.125 -0.867 1.456
O 1.832 -0.029 1.952
O 1.378 -2.182 1.522
C 0.257 -0.522 -0.830
C 1.291 0.307 -1.271
C 1.614 0.380 -2.617
C 0.884 -0.384 -3.515
N 1.212 -0.306 -4.944
O 2.135 0.424 -5.274
O 0.541 -0.975 -5.716
C -0.146 -1.217 -3.112
C -0.451 -1.282 -1.759
H -1.329 1.525 4.981
H -2.443 2.840 4.512
H -2.961 1.133 4.414
H -0.028 1.557 1.006
H -1.595 0.985 0.461
H -0.812 -1.393 0.797
H 2.192 -2.282 2.032
H 1.853 0.891 -0.554
H 2.411 1.011 -2.977
H -0.683 -1.796 -3.845
H -1.247 -1.932 -1.422

Frequencies (harmonic, cm-1): 22, 33, 40, 46, 57, 70, 99, 136, 146, 161, 174, 205, 263, 273, 318, 342, 376, 413, 417, 491, 528, 549, 569, 591, 634, 653, 670, 699, 721, 751, 774, 842, 854, 860, 880, 884, 935, 986, 1002, 1017, 1031, 1036, 1113, 1124, 1134, 1169, 1186, 1201, 1206, 1216, 1235, 1245, 1281, 1324, 1340, 1348, 1387, 1402, 1427, 1452, 1457, 1482, 1497, 1508, 1535, 1587, 1650, 1656, 1793, 1812, 3069, 3071, 3103, 3125, 3154, 3186, 3189, 3192, 3236, 3236, 3768
Zero-point energy: 572.1 kJ/mol
Entropy at 298.15 K (vibrations below 60 cm^-1 counted as 60): 562.2 J/(mol K)
Rotational constants (GHz): 0.981, 0.175, 0.167